**Reaction enthalpies from bond strengths, computed (gas phase, 298.15 K, bond dissociation enthalpies in kJ/mol, ±2 kJ/mol)**

O=CCC(CCl)[N+](=O)[O-] + C → C[N+](=O)[O-] + O=CCCCCl; broken N-C in O=CCC(CCl)[N+](=O)[O-] 245.1, C-H in C 438.0; formed N-C in C[N+](=O)[O-] 253.2, C-H in O=CCCCCl 415.2; ΔH 683.1 - 668.4 = 14.7 kJ/mol